**Reaction energies (computed, isolated molecules, 298.15 K, ±0.6 to 1.3 kcal/mol)**

| reaction | type | ΔH (kcal/mol) |
| --- | --- | --- |
| COC(C)(O)c1[nH]nnc1C ⇌ CC(=O)c1[nH]nnc1C + methanol (CO) | reverse of the addition of methanol to the carbonyl group | 7.0 |
| CN=C(C)c1[nH]nnc1C + water (O) ⇌ CC(=O)c1[nH]nnc1C + methylamine (CN) | reverse of the imine formation with methylamine | 1.3 |
| COC(C)(O)c1c(Br)cnc2cc3cncnc3cc12 ⇌ CC(=O)c1c(Br)cnc2cc3cncnc3cc12 + methanol (CO) | reverse of the addition of methanol to the carbonyl group | 3.9 |
| CC(=O)c1c(Br)c([N+](=O)[O-])nc2cc3cncnc3cc12 + water (O) ⇌ CC(=O)c1c(Br)cnc2cc3cncnc3cc12 + nitric acid (O[N+](=O)[O-]) | reverse of the nitration of the aromatic ring with nitric acid | 22.6 |
| CC(O)(O)c1c(Br)cnc2cc3cncnc3cc12 ⇌ CC(=O)c1c(Br)cnc2cc3cncnc3cc12 + water (O) | reverse of the hydration of the carbonyl group | -0.6 |
| CC(=NO)c1c(Br)cnc2cc3cncnc3cc12 + water (O) ⇌ CC(=O)c1c(Br)cnc2cc3cncnc3cc12 + hydroxylamine (NO) | reverse of the oxime formation | 13.0 |
| Cc1cc(NN)c2[nH]nnc2c1C(C)(O)O ⇌ CC(=O)c1c(C)cc(NN)c2[nH]nnc12 + water (O) | reverse of the hydration of the carbonyl group | 2.8 |
| acetaldehyde (CC=O) + Cc1cc(NN)c2[nH]nnc2c1C ⇌ CC(=O)c1c(C)cc(NN)c2[nH]nnc12 + methane (C) | reverse of the exchange of groups with methane | -8.5 |
| Cc1cc(NN)c2[nH]nnc2c1C(C)(O)C#N ⇌ CC(=O)c1c(C)cc(NN)c2[nH]nnc12 + hydrogen cyanide (C#N) | reverse of the addition of hydrogen cyanide to the carbonyl group | 8.2 |
| CC(=NO)c1c(C)cc(NN)c2[nH]nnc12 + water (O) ⇌ CC(=O)c1c(C)cc(NN)c2[nH]nnc12 + hydroxylamine (NO) | reverse of the oxime formation | 10.1 |
| CC(=O)c1c(C=O)ccc(CNO)c1[Si](C)(C)C ⇌ CC(=O)c1c(C=O)ccc(C=NO)c1[Si](C)(C)C + hydrogen ([H][H]) | reverse of the hydrogenation of the C=N bond | 12.7 |
| CC(=O)c1c(C(O)O)ccc(C=NO)c1[Si](C)(C)C ⇌ CC(=O)c1c(C=O)ccc(C=NO)c1[Si](C)(C)C + water (O) | reverse of the hydration of the carbonyl group | 6.5 |
| CC(=O)c1c(C=O)c([N+](=O)[O-])cc(C=NO)c1[Si](C)(C)C + water (O) ⇌ CC(=O)c1c(C=O)ccc(C=NO)c1[Si](C)(C)C + nitric acid (O[N+](=O)[O-]) | reverse of the nitration of the aromatic ring with nitric acid | 23.4 |
| CC(=O)c1c(CO)ccc(C=NO)c1[Si](C)(C)C ⇌ CC(=O)c1c(C=O)ccc(C=NO)c1[Si](C)(C)C + hydrogen ([H][H]) | reverse of the hydrogenation of the C=O bond | 16.6 |
| ethane (CC) + Nc1ccc(C=O)c(C=O)c1C=NO ⇌ CC(=O)c1c(C=O)ccc(N)c1C=NO + methane (C) | reverse of the exchange of groups with methane | -10.2 |
| COC(C)(O)c1c(C=O)ccc(N)c1C=NO ⇌ CC(=O)c1c(C=O)ccc(N)c1C=NO + methanol (CO) | reverse of the addition of methanol to the carbonyl group | 1.5 |
| CC(=O)c1c(C=NO)ccc(N)c1C=NO + water (O) ⇌ CC(=O)c1c(C=O)ccc(N)c1C=NO + hydroxylamine (NO) | reverse of the oxime formation | 10.6 |
| Nc1ccc(C=O)c(C(=O)CCl)c1C=NO + hydrogen chloride (Cl) ⇌ CC(=O)c1c(C=O)ccc(N)c1C=NO + chlorine (ClCl) | reverse of the chlorination of a saturated carbon | 25.3 |
| CC(=NO)c1c(CN)cc2cnc3ccc(N)cc3c2c1O + water (O) ⇌ CC(=O)c1c(CN)cc2cnc3ccc(N)cc3c2c1O + hydroxylamine (NO) | reverse of the oxime formation | 8.4 |
| COC(C)(O)c1c(CN)cc2cnc3ccc(N)cc3c2c1O ⇌ CC(=O)c1c(CN)cc2cnc3ccc(N)cc3c2c1O + methanol (CO) | reverse of the addition of methanol to the carbonyl group | 7.4 |
| CC(O)(O)c1c(CN)cc2cnc3ccc(N)cc3c2c1O ⇌ CC(=O)c1c(CN)cc2cnc3ccc(N)cc3c2c1O + water (O) | reverse of the hydration of the carbonyl group | 4.3 |
| CC(=O)c1c(CN)c([N+](=O)[O-])c2cnc3ccc(N)cc3c2c1O + water (O) ⇌ CC(=O)c1c(CN)cc2cnc3ccc(N)cc3c2c1O + nitric acid (O[N+](=O)[O-]) | reverse of the nitration of the aromatic ring with nitric acid | 24.3 |
| CN=C(c1cccc(SC=O)c1C)c1c(O)ccc(Cl)c1C(C)=O + water (O) ⇌ CC(=O)c1c(Cl)ccc(O)c1C(=O)c1cccc(SC=O)c1C + methylamine (CN) | reverse of the imine formation with methylamine | -0.3 |
| CC(=O)c1c(Cl)ccc(O)c1C(=O)c1cc([N+](=O)[O-])cc(SC=O)c1C + water (O) ⇌ CC(=O)c1c(Cl)ccc(O)c1C(=O)c1cccc(SC=O)c1C + nitric acid (O[N+](=O)[O-]) | reverse of the nitration of the aromatic ring with nitric acid | 28.7 |
| COC(O)(c1cccc(SC=O)c1C)c1c(O)ccc(Cl)c1C(C)=O ⇌ CC(=O)c1c(Cl)ccc(O)c1C(=O)c1cccc(SC=O)c1C + methanol (CO) | reverse of the addition of methanol to the carbonyl group | 0.6 |
| CC(=NO)c1c([N+](=O)[O-])cnnc1SCCl + water (O) ⇌ CC(=O)c1c([N+](=O)[O-])cnnc1SCCl + hydroxylamine (NO) | reverse of the oxime formation | 12.7 |
| O=C(CCl)c1c([N+](=O)[O-])cnnc1SCCl + hydrogen chloride (Cl) ⇌ CC(=O)c1c([N+](=O)[O-])cnnc1SCCl + chlorine (ClCl) | reverse of the chlorination of a saturated carbon | 24.7 |
| CN=C(C)c1c([N+](=O)[O-])cnnc1SCCl + water (O) ⇌ CC(=O)c1c([N+](=O)[O-])cnnc1SCCl + methylamine (CN) | reverse of the imine formation with methylamine | 3.7 |
| acetaldehyde (CC=O) + Cc1c([N+](=O)[O-])cnnc1SCCl ⇌ CC(=O)c1c([N+](=O)[O-])cnnc1SCCl + methane (C) | reverse of the exchange of groups with methane | -3.5 |
| CC(=O)c1nn[nH]c1Cl + hydrogen chloride (Cl) ⇌ CC(=O)c1c[nH]nn1 + chlorine (ClCl) | reverse of the chlorination of the aromatic ring | 23.1 |
| O=C(CCl)c1c[nH]nn1 + hydrogen chloride (Cl) ⇌ CC(=O)c1c[nH]nn1 + chlorine (ClCl) | reverse of the chlorination of a saturated carbon | 23.8 |
| CC(O)(O)c1c[nH]nn1 ⇌ CC(=O)c1c[nH]nn1 + water (O) | reverse of the hydration of the carbonyl group | 1.9 |
| CN=C(C)c1c[nH]nn1 + water (O) ⇌ CC(=O)c1c[nH]nn1 + methylamine (CN) | reverse of the imine formation with methylamine | 1.2 |
| acetaldehyde (CC=O) + Cc1cc(B(O)O)c(CC(C)(C)C)cc1SCF ⇌ CC(=O)c1cc(B(O)O)c(CC(C)(C)C)cc1SCF + methane (C) | reverse of the exchange of groups with methane | -6.7 |
| CC(=O)c1cc(B(O)O)c(CC(C)(C)C)c(Cl)c1SCF + hydrogen chloride (Cl) ⇌ CC(=O)c1cc(B(O)O)c(CC(C)(C)C)cc1SCF + chlorine (ClCl) | reverse of the chlorination of the aromatic ring | 23.2 |
| CC(C)(C)Cc1cc(SCF)c(C(C)(O)O)cc1B(O)O ⇌ CC(=O)c1cc(B(O)O)c(CC(C)(C)C)cc1SCF + water (O) | reverse of the hydration of the carbonyl group | 0.6 |
| CC(=O)c1cc(B(O)O)c(CC(C)(C)C)cc1SC(F)Cl + hydrogen chloride (Cl) ⇌ CC(=O)c1cc(B(O)O)c(CC(C)(C)C)cc1SCF + chlorine (ClCl) | reverse of the chlorination of a saturated carbon | 25.5 |
| CC(=O)c1cc(Cl)ccc1CO + hydrogen bromide (Br) ⇌ CC(=O)c1cc(Br)ccc1CO + hydrogen chloride (Cl) | reverse of the exchange of bromine for chlorine | -1.1 |
| CC(=NO)c1cc(Br)ccc1CO + water (O) ⇌ CC(=O)c1cc(Br)ccc1CO + hydroxylamine (NO) | reverse of the oxime formation | 11.1 |
| COC(C)(O)c1cc(Br)ccc1CO ⇌ CC(=O)c1cc(Br)ccc1CO + methanol (CO) | reverse of the addition of methanol to the carbonyl group | 6.0 |
| acetaldehyde (CC=O) + Cc1cc(Br)ccc1CO ⇌ CC(=O)c1cc(Br)ccc1CO + methane (C) | reverse of the exchange of groups with methane | -9.9 |
| CP(C)CP(C)c1ccc2c(C(C)(O)C#N)cc(C#N)cc2c1 ⇌ CC(=O)c1cc(C#N)cc2cc(P(C)CP(C)C)ccc12 + hydrogen cyanide (C#N) | reverse of the addition of hydrogen cyanide to the carbonyl group | 7.0 |
| CC(=O)c1cc(C#N)cc2cc(P(CCl)CP(C)C)ccc12 + hydrogen chloride (Cl) ⇌ CC(=O)c1cc(C#N)cc2cc(P(C)CP(C)C)ccc12 + chlorine (ClCl) | reverse of the chlorination of a saturated carbon | 26.7 |
| CC(=O)c1cc(C#N)cc2cc(P(C)CP(C)C)cc(Cl)c12 + hydrogen chloride (Cl) ⇌ CC(=O)c1cc(C#N)cc2cc(P(C)CP(C)C)ccc12 + chlorine (ClCl) | reverse of the chlorination of the aromatic ring | 23.1 |
| CN=C(C)c1cc(C#N)cc2cc(P(C)CP(C)C)ccc12 + water (O) ⇌ CC(=O)c1cc(C#N)cc2cc(P(C)CP(C)C)ccc12 + methylamine (CN) | reverse of the imine formation with methylamine | 2.3 |